# Bonds broken and formed (computed, isolated molecules, 298.15 K, bond dissociation enthalpies in kcal/mol, from a machine-learned potential, ±0.6 kcal/mol)

COC1CCNC(C(N)=O)C1 + CCl -> CC(N)=O + COC1CCNC(Cl)C1: ΔH -1.0 kcal/mol
  broken: C-C in COC1CCNC(C(N)=O)C1 81.8, C-Cl in CCl 83.6
  formed: C-C in CC(N)=O 87.7, C-Cl in COC1CCNC(Cl)C1 78.7